**Computed bond strengths of NC1CCCC(O)C1 (isolated molecules, 298.15 K, from a machine-learned potential, ±1.9 kJ/mol)**

bond  radicals formed                         bond dissociation enthalpy (kJ/mol)
O-H   NC1CCCC([O])C1 + [H] (hydrogen atom)    449.2
N-H   [NH]C1CCCC(O)C1 + [H] (hydrogen atom)   424.0
C-H   NC1[CH]C(O)CCC1 + [H] (hydrogen atom)   423.8
C-H   NC1CC[CH]C(O)C1 + [H] (hydrogen atom)   419.1
C-H   NC1[CH]CCC(O)C1 + [H] (hydrogen atom)   417.6
C-H   NC1C[CH]CC(O)C1 + [H] (hydrogen atom)   414.1
C-O   NC1C[CH]CCC1 + [OH] (hydroxyl radical)  407.5
C-H   NC1CCC[C](O)C1 + [H] (hydrogen atom)    400.8
C-H   N[C]1CCCC(O)C1 + [H] (hydrogen atom)    386.1
C-N   [NH2] (amino radical) + OC1C[CH]CCC1    368.7